One bond to hydrogen stretched or pressed: calculated positions (Å) and forces (eV/Å, ±0.009); atoms in the order of the SMILES, hydrogens last

molecule                        bond    relaxed length (Å)  length (Å)  force on H, away from its neighbour (eV/Å)  energy above the relaxed shape (eV)
CS(=O)(=O)/C=C/CF               C7–H15  1.091               1.418       -4.368                                      0.972
C=C(/C=C/COC)c1ccccc1           C7–H21  1.095               0.964       6.215                                       0.359
C=CCC[C@@H](F)C=O               C4–H14  1.091               1.004       3.701                                       0.149
C[S@@](=O)/C=C/[C@H]1C[C@H]1CF  C1–H11  1.089               1.198       -2.674                                      0.162
OC[C@@H]1N[C@@H]1c1ccco1        C5–H16  1.084               1.409       -4.527                                      1.004
Cc1cc(C(F)F)n[nH]1              C1–H10  1.090               1.199       -2.645                                      0.161

# CS(=O)(=O)/C=C/CF

{"atoms": ["C", "S", "O", "O", "C", "C", "C", "F", "H", "H", "H", "H", "H", "H", "H"],
 "positions": [[1.541, 1.239, 1.44], [0.702, 1.391, -0.107], [1.672, 1.757, -1.095], [-0.466, 2.196, 0.098], [0.19, -0.252, -0.446], [-1.106, -0.538, -0.493], [-1.647, -1.881, -0.835], [-0.631, -2.792, -1.041], [0.84, 0.9, 2.196], [2.372, 0.549, 1.325], [1.911, 2.235, 1.677], [0.973, -0.965, -0.663], [-1.829, 0.243, -0.284], [-2.245, -1.828, -1.746], [-2.466, -2.366, 0.216]],
 "forces": [[0.005, 0.014, -0.019], [0.053, 0.036, -0.018], [-0.02, -0.012, 0.014], [-0.018, 0.004, 0.005], [0.091, -0.062, -0.024], [-0.253, -0.239, 0.229], [-1.701, -1.325, 2.635], [-0.411, 0.24, 0.173], [-0.016, -0.006, 0.011], [0.003, -0.008, 0.002], [-0.007, -0.007, -0.01], [-0.012, 0.015, 0.023], [-0.014, -0.014, -0.02], [-0.186, -0.173, 0.242], [2.487, 1.54, -3.245]]}

# C=C(/C=C/COC)c1ccccc1

{"atoms": ["C", "C", "C", "C", "C", "O", "C", "C", "C", "C", "C", "C", "C", "H", "H", "H", "H", "H", "H", "H", "H", "H", "H", "H", "H", "H", "H"],
 "positions": [[-1.449, -2.387, 0.856], [-0.739, -1.361, 0.358], [-1.319, -0.507, -0.682], [-0.662, 0.411, -1.401], [-1.301, 1.213, -2.49], [-1.148, 2.608, -2.302], [-1.902, 3.086, -1.21], [0.636, -1.094, 0.848], [1.594, -2.109, 0.852], [2.873, -1.875, 1.344], [3.212, -0.621, 1.839], [2.265, 0.399, 1.838], [0.989, 0.165, 1.342], [-2.448, -2.595, 0.497], [-1.045, -3.025, 1.629], [-2.371, -0.68, -0.891], [0.389, 0.602, -1.22], [-2.364, 0.955, -2.573], [-0.822, 0.999, -3.445], [-1.588, 2.629, -0.269], [-2.841, 2.91, -1.337], [-1.742, 4.159, -1.16], [1.331, -3.081, 0.458], [3.606, -2.67, 1.336], [4.206, -0.438, 2.223], [2.519, 1.374, 2.227], [0.253, 0.957, 1.347]],
 "forces": [[0.018, 0.006, 0.009], [0.002, -0.016, 0.016], [-0.009, 0.003, -0.003], [0.015, -0.014, 0.009], [-0.025, 0.03, -0.018], [0.161, -0.025, -0.115], [5.698, 1.129, 0.932], [0.02, -0.007, 0.002], [-0.014, 0.009, 0.002], [0.022, -0.002, 0.008], [-0.011, -0.006, 0.003], [0.042, -0.01, 0.021], [-0.042, 0.014, -0.019], [-0.006, -0.003, -0.002], [-0.008, 0.008, -0.011], [0.007, 0.004, -0.005], [-0.007, 0.0, 0.001], [-0.004, -0.025, -0.005], [-0.01, -0.002, 0.003], [0.113, 0.051, 0.025], [-6.046, -1.149, -0.867], [0.097, 0.005, 0.033], [0.004, -0.005, 0.0], [-0.009, 0.01, 0.0], [-0.009, -0.003, -0.012], [-0.002, -0.002, -0.004], [0.005, 0.001, 0.001]]}

# C=CCC[C@@H](F)C=O

{"atoms": ["C", "C", "C", "C", "C", "F", "C", "O", "H", "H", "H", "H", "H", "H", "H", "H", "H"],
 "positions": [[0.613, 2.516, 0.12], [0.122, 1.562, 0.91], [0.762, 0.224, 1.115], [-0.103, -0.917, 0.577], [-0.248, -0.871, -0.928], [0.992, -1.062, -1.529], [-1.179, -1.945, -1.439], [-2.323, -2.039, -1.074], [1.539, 2.369, -0.421], [0.109, 3.463, -0.003], [-0.813, 1.737, 1.434], [1.737, 0.204, 0.627], [0.926, 0.056, 2.18], [-1.028, -0.879, 0.965], [0.329, -1.881, 0.854], [-0.619, 0.103, -1.252], [-0.736, -2.642, -2.172]],
 "forces": [[-0.007, -0.024, 0.006], [0.013, 0.007, -0.01], [0.055, 0.006, -0.04], [3.186, -0.185, -1.381], [0.11, -0.015, -0.026], [-0.015, 0.006, -0.012], [0.003, -0.017, -0.009], [-0.007, 0.006, 0.014], [0.001, 0.004, 0.005], [-0.006, 0.009, 0.002], [-0.001, 0.003, -0.001], [0.005, 0.006, 0.016], [0.0, -0.001, 0.003], [-3.394, 0.163, 1.467], [0.057, 0.01, -0.031], [-0.006, 0.012, -0.003], [0.005, 0.008, 0.004]]}

# C[S@@](=O)/C=C/[C@H]1C[C@H]1CF

{"atoms": ["C", "S", "O", "C", "C", "C", "C", "C", "C", "F", "H", "H", "H", "H", "H", "H", "H", "H", "H", "H", "H"],
 "positions": [[0.325, 3.533, 0.335], [-1.136, 2.603, 0.82], [-1.894, 2.329, -0.423], [-0.271, 1.112, 1.242], [-0.488, 0.017, 0.516], [0.126, -1.29, 0.78], [-0.613, -2.545, 0.382], [0.625, -2.15, -0.363], [0.514, -1.683, -1.774], [1.533, -0.779, -2.058], [1.061, 3.634, 1.275], [-0.014, 4.516, 0.018], [0.805, 3.004, -0.485], [0.366, 1.153, 2.117], [-1.173, 0.117, -0.321], [0.718, -1.349, 1.683], [-0.566, -3.397, 1.042], [-1.56, -2.404, -0.119], [1.521, -2.717, -0.148], [-0.433, -1.181, -1.964], [0.62, -2.515, -2.471]],
 "forces": [[1.465, 0.209, 1.912], [0.04, -0.016, 0.096], [0.021, 0.011, -0.026], [-0.007, -0.006, -0.015], [-0.033, 0.024, -0.007], [0.028, -0.01, 0.028], [-0.018, -0.015, -0.003], [0.001, -0.011, -0.001], [0.03, -0.012, -0.02], [-0.011, -0.001, 0.001], [-1.642, -0.219, -2.099], [0.055, 0.023, 0.074], [0.072, -0.011, 0.048], [0.001, 0.003, 0.006], [0.014, 0.002, 0.01], [-0.005, 0.003, -0.007], [0.001, 0.01, -0.004], [0.004, -0.002, 0.0], [-0.004, 0.005, -0.004], [-0.004, 0.006, -0.002], [-0.009, 0.007, 0.014]]}

# OC[C@@H]1N[C@@H]1c1ccco1

{"atoms": ["O", "C", "C", "N", "C", "C", "C", "C", "C", "O", "H", "H", "H", "H", "H", "H", "H", "H", "H"],
 "positions": [[0.186, 2.404, 0.903], [1.062, 1.318, 1.15], [0.344, 0.19, 1.835], [0.864, -1.16, 1.583], [-0.445, -0.782, 1.033], [-0.498, -0.668, -0.43], [0.19, -1.252, -1.441], [-0.316, -0.682, -2.655], [-1.269, 0.205, -2.287], [-1.397, 0.236, -0.93], [-0.498, 2.088, 0.306], [1.856, 1.703, 1.788], [1.516, 0.943, 0.231], [-0.039, 0.408, 2.824], [0.731, -1.742, 2.4], [-1.593, -1.315, 1.651], [0.97, -1.981, -1.323], [-0.009, -0.903, -3.661], [-1.918, 0.864, -2.834]],
 "forces": [[-0.001, -0.004, -0.012], [-0.007, 0.02, -0.013], [-0.241, -0.01, 0.135], [-0.254, -0.102, -0.074], [-2.962, -1.515, 1.779], [-0.268, -0.089, 0.19], [-0.01, 0.002, -0.018], [0.026, -0.013, 0.037], [-0.018, 0.012, 0.045], [0.007, 0.0, -0.024], [-0.001, 0.005, 0.01], [-0.008, -0.009, 0.006], [0.006, 0.004, -0.011], [0.023, 0.007, -0.015], [0.024, -0.003, -0.002], [3.653, 1.736, -2.034], [0.018, -0.031, 0.001], [0.007, -0.002, -0.006], [0.005, -0.007, 0.007]]}

# Cc1cc(C(F)F)n[nH]1

{"atoms": ["C", "C", "C", "C", "C", "F", "F", "N", "N", "H", "H", "H", "H", "H", "H"],
 "positions": [[2.084, -0.583, 1.272], [0.81, -0.138, 0.642], [0.211, -0.475, -0.55], [-0.977, 0.281, -0.578], [-2.029, 0.332, -1.623], [-2.555, -0.906, -1.835], [-1.503, 0.729, -2.814], [-1.116, 1.034, 0.505], [-0.018, 0.762, 1.228], [2.826, 0.342, 1.452], [2.584, -1.294, 0.621], [1.904, -1.067, 2.231], [0.577, -1.164, -1.29], [-2.834, 1.012, -1.354], [0.105, 1.219, 2.113]],
 "forces": [[1.406, 1.852, 0.33], [0.104, 0.068, 0.054], [0.032, -0.035, -0.02], [-0.023, 0.033, 0.017], [-0.014, -0.021, -0.024], [0.005, 0.019, 0.01], [0.0, 0.004, 0.004], [0.025, -0.025, -0.005], [-0.037, -0.003, -0.003], [-1.627, -2.048, -0.391], [0.065, 0.069, 0.003], [0.057, 0.085, 0.018], [-0.012, 0.008, 0.002], [0.01, -0.008, 0.003], [0.011, 0.002, -0.002]]}